Calculated heats of reaction (gas phase, 298.15 K, ±3 kJ/mol):

reaction	type	ΔH (kJ/mol)	Gibbs energy of reaction (kJ/mol)
CC#CC=CC=N + BrBr ⇌ CC#CC(Br)C(Br)C=N	addition of bromine to the C=C bond	-77.8	-31.3
CC#CC=CC=N + O ⇌ CC#CCC(O)C=N	addition of water to the C=C bond	-31.4	16.2
CC#CC=CC=N + ClCl ⇌ N=CC=CC#CCCl + Cl	chlorination of a saturated carbon	-99.2	-96.2
CC#CC=CC=N + Cl ⇌ CC#CCC(Cl)C=N	addition of hydrogen chloride to the C=C bond	-33.3	9.8
CC#CC=CC=NC(F)F + [H][H] ⇌ CC#CCCC=NC(F)F	hydrogenation of the C=C bond	-94.3	-57.1
CC#CC=CC=NC(F)F + C ⇌ C=CC#CC + CC=NC(F)F	exchange of groups with methane	32.7	23.6
CC#CC=CC=NC(F)F + O ⇌ CC#CCC(O)C=NC(F)F	addition of water to the C=C bond	-25.9	23.2
CC#CC=CC=NC(F)F + ClCl ⇌ FC(F)N=CC=CC#CCCl + Cl	chlorination of a saturated carbon	-97.1	-92.6
CC#CC=CC=NCCl + Cl ⇌ CC#CCC(Cl)C=NCCl	addition of hydrogen chloride to the C=C bond	-33.1	12.2
CC#CC=CC=NCCl + C=CC=C ⇌ CC#CC1CC=CCC1C=NCCl	Diels-Alder reaction with 1,3-butadiene	-141.7	-80.3
CC#CC=CC=NCCl + ClCl ⇌ ClCC#CC=CC=NCCl + Cl	chlorination of a saturated carbon	-99.0	-93.5
CC#CC=CC=NCCl + [H][H] ⇌ CC#CCCC=NCCl	hydrogenation of the C=C bond	-95.6	-59.3
CC#CN=CC=CCC(=O)O + C=CC=C ⇌ CC#CN=CC1CC=CCC1CC(=O)O	Diels-Alder reaction with 1,3-butadiene	-156.6	-86.9
CC#CN=CC=CCC(=O)O + Br ⇌ CC#CN=CCC(Br)CC(=O)O	addition of hydrogen bromide to the C=C bond	-57.8	-5.1
CC#CN=CC=CCC(=O)O + [H][H] ⇌ CC#CNCC=CCC(=O)O	hydrogenation of the C=N bond	-68.1	-32.3
CC#CN=CC=CCC(=O)O + BrBr ⇌ CC#CN=CC(Br)C(Br)CC(=O)O	addition of bromine to the C=C bond	-94.8	-43.0
CC(=O)C=CC=N + BrBr ⇌ CC(=O)C(Br)C(Br)C=N	addition of bromine to the C=C bond	-93.7	-45.2
CC(=O)C=CC=N + NO ⇌ CC(C=CC=N)=NO + O	oxime formation	-54.7	-49.2
CC(=O)C=CC=N + [H][H] ⇌ CC(O)C=CC=N	hydrogenation of the C=O bond	-54.3	-17.7
CC(=O)C=CC=N + O ⇌ CC(O)(O)C=CC=N	hydration of the carbonyl group	-13.6	35.3
CC(=O)C=CC=NC#N + C=CC=C ⇌ CC(=O)C1CC=CCC1C=NC#N	Diels-Alder reaction with 1,3-butadiene	-157.1	-95.2
CC(=O)C=CC=NC#N + Cl ⇌ CC(=O)CC(Cl)C=NC#N	addition of hydrogen chloride to the C=C bond	-42.7	2.1
CC(=O)C=CC=NC#N + Br ⇌ CC(=O)C(Br)CC=NC#N	addition of hydrogen bromide to the C=C bond	-54.6	-9.1
CC(=O)C=CC=NC#N + [H][H] ⇌ CC(=O)C=CCNC#N	hydrogenation of the C=N bond	-90.2	-52.0
CC(=O)CC=CC=N + Cl ⇌ CC(=O)CC(Cl)CC=N	addition of hydrogen chloride to the C=C bond	-52.5	-5.2
CC(=O)CC=CC=N + O ⇌ CC(=O)CCC(O)C=N	addition of water to the C=C bond	-47.4	4.0
CC(=O)CC=CC=N + Br ⇌ CC(=O)CC(Br)CC=N	addition of hydrogen bromide to the C=C bond	-57.1	-8.7
CC(=O)CC=CC=N + ClCl ⇌ CC(=O)C(Cl)C=CC=N + Cl	chlorination of a saturated carbon	-111.7	-107.6
CC(=O)CC=CC=NC#N + CO ⇌ COC(C)(O)CC=CC=NC#N	addition of methanol to the carbonyl group	-39.1	19.8
CC(=O)CC=CC=NC#N + ClCl ⇌ N#CN=CC=CCC(=O)CCl + Cl	chlorination of a saturated carbon	-102.2	-98.9
CC(=O)CC=CC=NC#N + CN ⇌ CN=C(C)CC=CC=NC#N + O	imine formation with methylamine	-2.3	3.1
CC(=O)CC=CC=NC#N + Cl ⇌ CC(=O)CCC(Cl)C=NC#N	addition of hydrogen chloride to the C=C bond	-40.8	5.6
CC(=O)CC=CC=Nc1ccncc1 + Cl ⇌ CC(=O)CCC(Cl)C=Nc1ccncc1	addition of hydrogen chloride to the C=C bond	-46.7	0.5
CC(=O)CC=CC=Nc1ccncc1 + ClCl ⇌ O=C(CCl)CC=CC=Nc1ccncc1 + Cl	chlorination of a saturated carbon	-102.7	-98.7
CC(=O)CC=CC=Nc1ccncc1 + O ⇌ CC(=O)CCC(O)C=Nc1ccncc1	addition of water to the C=C bond	-48.6	3.7
CC(=O)N=CC=CC(=O)O + [H][H] ⇌ CC(=O)NCC=CC(=O)O	hydrogenation of the C=N bond	-128.7	-90.8
CC(=O)N=CC=CC(=O)O + Br ⇌ CC(=O)N=CCC(Br)C(=O)O	addition of hydrogen bromide to the C=C bond	-50.4	-3.8
CC(=O)N=CC=CC(=O)O + BrBr ⇌ CC(=O)N=CC(Br)C(Br)C(=O)O	addition of bromine to the C=C bond	-80.5	-30.8
CC(=O)N=CC=CC(=O)O + Cl ⇌ CC(=O)N=CCC(Cl)C(=O)O	addition of hydrogen chloride to the C=C bond	-34.2	12.0
CC(=O)NC=CC=NC(=O)O + BrBr ⇌ CC(=O)NC(Br)C(Br)C=NC(=O)O	addition of bromine to the C=C bond	-54.3	-6.1
CC(=O)NC=CC=NC(=O)O + O ⇌ CC(=O)NC(O)CC=NC(=O)O	addition of water to the C=C bond	-10.9	36.4
CC(=O)NC=CC=NC(=O)O + O ⇌ CC(=O)O + NC=CC=NC(=O)O	hydrolysis of the C(=O)-N bond	3.1	-2.2
CC(=O)NC=CC=NC(=O)O + ClCl ⇌ O=C(O)N=CC=CNC(=O)CCl + Cl	chlorination of a saturated carbon	-103.8	-98.9
CC(=O)NC=CC=N[N+](=O)[O-] + [H][H] ⇌ CC(=O)NCCC=N[N+](=O)[O-]	hydrogenation of the C=C bond	-75.9	-39.3
CC(=O)NC=CC=N[N+](=O)[O-] + C ⇌ C=N[N+](=O)[O-] + CC=CNC(C)=O	exchange of groups with methane	79.5	65.2
CC(=O)NC=CC=N[N+](=O)[O-] + ClCl ⇌ O=C(CCl)NC=CC=N[N+](=O)[O-] + Cl	chlorination of a saturated carbon	-89.9	-88.0
CC(=O)NC=CC=N[N+](=O)[O-] + Br ⇌ CC(=O)NC(Br)CC=N[N+](=O)[O-]	addition of hydrogen bromide to the C=C bond	-19.2	24.6